Electron affinities of radicals (calculated, isolated molecules, 298.15 K, ±2 kJ/mol):

radical: anion | electron affinity (kJ/mol)
CC1[C](C(N)=O)NC1=O: CC1C(=O)N[C-]1C(N)=O | 142.4
CC(C)C1[CH]C(=O)N1: CC(C)C1[CH-]C(=O)N1 | 171.9
C[C]1C(=O)NC1C(N)=O: C[C-]1C(=O)NC1C(N)=O | 189.4
CC(C)C1CC(=O)[N]1: CC(C)C1CC(=O)[N-]1 | 269.8
CC1C(=O)[N]C1C(N)=O: CC1C(=O)[N-]C1C(N)=O | 315.5
CC1C(=O)NC1C([NH])=O: CC1C(=O)NC1C([NH-])=O | 334.2